**Electron affinities of radicals, calculated (isolated molecules, 298.15 K, from a machine-learned potential, ±0.5 kcal/mol)**

radical	anion	electron affinity (kcal/mol)
C=CC1[CH]C(=O)N([N+](=O)[O-])C1	C=CC1[CH-]C(=O)N([N+](=O)[O-])C1	59.9
[CH2]S(=O)(=O)c1nc(Cl)c[nH]1	[CH2-]S(=O)(=O)c1nc(Cl)c[nH]1	61.8
CS(=O)(=O)C1=NC(Cl)=C[N]1	CS(=O)(=O)c1nc(Cl)c[n-]1	86.1